Reaction thermochemistry, calculated (gas phase, 298.15 K, ±3 kJ/mol)

reaction	type	heat of reaction (kJ/mol)	Gibbs energy of reaction (kJ/mol)
ClC1CNCC2CCCCCC12 + hydrogen chloride, Cl ⇌ C1CCC2CCNCC2CC1 + chlorine, ClCl	reverse of the chlorination of a saturated carbon	132.5	130.1